Acidities, computed (gas phase, 298.15 K, ±2 kJ/mol)

ON=CCC(c1ncc[nH]1)C1CCCCC1:

| ion formed | atom | deprotonation enthalpy (kJ/mol) |
| --- | --- | --- |
| ON=CCC(c1ncc[n-]1)C1CCCCC1 | N | 1437.7 |
| [O-]N=CCC(c1ncc[nH]1)C1CCCCC1 | O | 1450.6 |

ON=CCC1CCCN1:

| ion formed | atom | deprotonation enthalpy (kJ/mol) |
| --- | --- | --- |
| [O-]N=CCC1CCCN1 | O | 1511.4 |
| ON=CCC1CCC[N-]1 | N | 1595.2 |

ON=CCCC1CSCSC1F:

| ion formed | atom | deprotonation enthalpy (kJ/mol) |
| --- | --- | --- |
| [O-]N=CCCC1CSCSC1F | O | 1471.4 |

ON=CCOc1ncncn1:

| ion formed | atom | deprotonation enthalpy (kJ/mol) |
| --- | --- | --- |
| [O-]N=CCOc1ncncn1 | O | 1471.6 |

ON=CCc1cccc(O)c1:

| ion formed | atom | deprotonation enthalpy (kJ/mol) |
| --- | --- | --- |
| [O-]c1cccc(CC=NO)c1 | O | 1445.2 |
| [O-]N=CCc1cccc(O)c1 | O | 1483.8 |

ON=CCc1nn[nH]n1:

| ion formed | atom | deprotonation enthalpy (kJ/mol) |
| --- | --- | --- |
| ON=CCc1nn[n-]n1 | N | 1372.6 |
| [O-]N=CCc1nn[nH]n1 | O | 1496.0 |

ON=CCc1nnon1:

| ion formed | atom | deprotonation enthalpy (kJ/mol) |
| --- | --- | --- |
| [O-]N=CCc1nnon1 | O | 1466.2 |

ON=CCc1nnsn1:

| ion formed | atom | deprotonation enthalpy (kJ/mol) |
| --- | --- | --- |
| [O-]N=CCc1nnsn1 | O | 1481.5 |

ON=CN1CCC1S:

| ion formed | atom | deprotonation enthalpy (kJ/mol) |
| --- | --- | --- |
| ON=CN1CCC1[S-] | S | 1419.4 |

ON=CN1CCCCC1:

| ion formed | atom | deprotonation enthalpy (kJ/mol) |
| --- | --- | --- |
| [O-]N=CN1CCCCC1 | O | 1539.6 |